## Conformers (computed, isolated molecules, atoms numbered as in the SMILES, hydrogens last, ±0.004 eV)

### COCNC(=O)CON=O

| conformer | shape | relative energy (eV) |
| --- | --- | --- |
| 1 | C1-O2-C3-N4 -71°; O2-C3-N4-C5 102°; C3-N4-C5-O6 3°; N4-C5-C7-O8 4°; C5-C7-O8-N9 108° | 0.000 |
| 2 | C1-O2-C3-N4 71°; O2-C3-N4-C5 -101°; C3-N4-C5-O6 -3°; N4-C5-C7-O8 -2°; C5-C7-O8-N9 110° | 0.000 |
| 3 | C1-O2-C3-N4 176°; O2-C3-N4-C5 -91°; C3-N4-C5-O6 -10°; N4-C5-C7-O8 -3°; C5-C7-O8-N9 109° | 0.075 |

### CC(C)[C@@H]1C[C@@H](C)CO1

| conformer | shape | relative energy (eV) |
| --- | --- | --- |
| 1 | C1-C2-C4-C5 -62° | 0.000 |
| 2 | C1-C2-C4-C5 176° | 0.008 |
| 3 | C1-C2-C4-C5 -71° | 0.015 |
| 4 | C1-C2-C4-C5 -179° | 0.015 |
| 5 | C1-C2-C4-C5 63° | 0.041 |

### CC(C)[C@@H]1C[C@H](C)CO1

| conformer | shape | relative energy (eV) |
| --- | --- | --- |
| 1 | C1-C2-C4-C5 176° | 0.000 |
| 2 | C1-C2-C4-C5 -62° | 0.004 |
| 3 | C1-C2-C4-C5 -66° | 0.025 |
| 4 | C1-C2-C4-C5 -64° | 0.028 |
| 5 | C1-C2-C4-C5 -175° | 0.033 |

### C#Cc1cccc(/C=C/C(N)=O)c1

| conformer | shape | relative energy (eV) |
| --- | --- | --- |
| 1 | C6-C7-C8-C9 179°; C8-C9-C10-N11 180°; C9-C10-N11-H20 -175° | 0.000 |
| 2 | C6-C7-C8-C9 6°; C8-C9-C10-N11 -180°; C9-C10-N11-H20 177° | 0.007 |
| 3 | C6-C7-C8-C9 5°; C8-C9-C10-N11 21°; C9-C10-N11-H20 24° | 0.065 |
| 4 | C6-C7-C8-C9 170°; C8-C9-C10-N11 -21°; C9-C10-N11-H20 -26° | 0.070 |

### C#Cc1cccc(/C=C\C(N)=O)c1

| conformer | shape | relative energy (eV) |
| --- | --- | --- |
| 1 | C6-C7-C8-C9 39°; C8-C9-C10-N11 54°; C9-C10-N11-H20 -14° | 0.000 |
| 2 | C6-C7-C8-C9 -143°; C8-C9-C10-N11 52°; C9-C10-N11-H20 -172° | 0.004 |
| 3 | C6-C7-C8-C9 -3°; C8-C9-C10-N11 -173°; C9-C10-N11-H20 9° | 0.033 |
| 4 | C6-C7-C8-C9 152°; C8-C9-C10-N11 168°; C9-C10-N11-H20 -13° | 0.061 |

### O=P(O)(O)OC[C@@H](O)CC(F)(F)F

| conformer | shape | relative energy (eV) |
| --- | --- | --- |
| 1 | O1-P2-O3-H14 -21°; O1-P2-O4-H15 -29°; O1-P2-O5-C6 -66°; P2-O5-C6-C7 44°; O5-C6-C7-O8 52°; hydrogen bond O8-H···O1 1.95 Å | 0.000 |
| 2 | O1-P2-O3-H14 -172°; O1-P2-O4-H15 5°; O1-P2-O5-C6 -61°; P2-O5-C6-C7 76°; O5-C6-C7-O8 -81°; hydrogen bond O8-H···O1 1.87 Å | 0.019 |
| 3 | O1-P2-O3-H14 -44°; O1-P2-O4-H15 173°; O1-P2-O5-C6 80°; P2-O5-C6-C7 -58°; O5-C6-C7-O8 70°; hydrogen bond O8-H···O1 1.91 Å | 0.056 |
| 4 | O1-P2-O3-H14 2°; O1-P2-O4-H15 -172°; O1-P2-O5-C6 -66°; P2-O5-C6-C7 43°; O5-C6-C7-O8 52°; hydrogen bond O8-H···O1 1.94 Å | 0.063 |
| 5 | O1-P2-O3-H14 -173°; O1-P2-O4-H15 9°; O1-P2-O5-C6 -60°; P2-O5-C6-C7 74°; O5-C6-C7-O8 -83°; hydrogen bond O8-H···O1 1.90 Å | 0.063 |